Conformers, calculated (isolated molecules, atoms numbered as in the SMILES, hydrogens last, ±0.4 kJ/mol)

**COC(=O)c1cc2cccc(O)c2[nH]1**

conformer	shape	relative energy (kJ/mol)
1	C1-O2-C3-O4 0°; O2-C3-C5-C6 0°; C10-C11-O12-H22 0°	0.0
2	C1-O2-C3-O4 0°; O2-C3-C5-C6 -180°; C10-C11-O12-H22 0°	4.2
3	C1-O2-C3-O4 0°; O2-C3-C5-C6 0°; C10-C11-O12-H22 1°	4.5
4	C1-O2-C3-O4 0°; O2-C3-C5-C6 0°; C10-C11-O12-H22 176°	12.6

**O[C@@H](/C=C/C1CC1)C(F)(F)F**

conformer	shape	relative energy (kJ/mol)
1	H12-O1-C2-C3 -178°; O1-C2-C3-C4 -127°; C3-C4-C5-C6 -20°; O1-C2-C8-F9 174°	0.0
2	H12-O1-C2-C3 -55°; O1-C2-C3-C4 -11°; C3-C4-C5-C6 88°; O1-C2-C8-F9 -61°	0.3
3	H12-O1-C2-C3 41°; O1-C2-C3-C4 -119°; C3-C4-C5-C6 -31°; O1-C2-C8-F9 55°	3.8
4	H12-O1-C2-C3 -51°; O1-C2-C3-C4 118°; C3-C4-C5-C6 -34°; O1-C2-C8-F9 177°	8.1
5	H12-O1-C2-C3 170°; O1-C2-C3-C4 127°; C3-C4-C5-C6 -35°; O1-C2-C8-F9 174°	11.2

**O[C@@H](/C=C\C1CC1)C(F)(F)F**

conformer	shape	relative energy (kJ/mol)
1	H12-O1-C2-C3 -38°; O1-C2-C3-C4 -65°; C3-C4-C5-C6 147°; O1-C2-C8-F9 177°	0.0
2	H12-O1-C2-C3 178°; O1-C2-C3-C4 -139°; C3-C4-C5-C6 64°; O1-C2-C8-F9 56°	5.7
3	H12-O1-C2-C3 35°; O1-C2-C3-C4 36°; C3-C4-C5-C6 150°; O1-C2-C8-F9 177°	6.7
4	H12-O1-C2-C3 -53°; O1-C2-C3-C4 -128°; C3-C4-C5-C6 60°; O1-C2-C8-F9 177°	7.9
5	H12-O1-C2-C3 -47°; O1-C2-C3-C4 13°; C3-C4-C5-C6 74°; O1-C2-C8-F9 179°	9.8

**O=C(CC(=O)C(=O)O)Cc1ccccc1**

conformer	shape	relative energy (kJ/mol)
1	O1-C2-C3-C4 33°; C2-C3-C4-O5 -117°; C3-C4-C6-O7 4°; C4-C6-O8-H18 0°; O1-C2-C9-C10 128°; hydrogen bond O8-H···O5 2.05 Å	0.0
2	O1-C2-C3-C4 -14°; C2-C3-C4-O5 113°; C3-C4-C6-O7 -7°; C4-C6-O8-H18 0°; O1-C2-C9-C10 129°; hydrogen bond O8-H···O5 2.05 Å	0.8
3	O1-C2-C3-C4 100°; C2-C3-C4-O5 -38°; C3-C4-C6-O7 -1°; C4-C6-O8-H18 1°; O1-C2-C9-C10 -126°; hydrogen bond O8-H···O5 2.01 Å	1.4
4	O1-C2-C3-C4 -36°; C2-C3-C4-O5 121°; C3-C4-C6-O7 -4°; C4-C6-O8-H18 0°; O1-C2-C9-C10 -6°; hydrogen bond O8-H···O5 2.06 Å	4.4